**Bond lengths and angles, calculated (gas phase, atoms numbered as in the SMILES, hydrogens last)**

CS(=O)(=O)c1cc(/C=C/[C@H]2CCc3scnc3C2)c2ocnc2c1:

bond: length (Å)
- C1-S2: 1.767
- S2=O3: 1.433
- S2=O4: 1.433
- S2-C5: 1.766
- C5:C6: 1.400
- C6:C7: 1.397
- C7-C8: 1.460
- C8=C9: 1.339
- C9-C10: 1.495
- C10-C11: 1.534
- C11-C12: 1.529
- C12-C13: 1.497
- C13:S14: 1.718
- S14:C15: 1.723
- C15:N16: 1.299
- N16:C17: 1.377
- C17-C18: 1.495
- C7:C19: 1.396
- C19:O20: 1.367
- O20:C21: 1.366
- C21:N22: 1.283
- N22:C23: 1.398
- C23:C24: 1.390
- C24:C5: 1.388
- C18-C10: 1.534
- C23:C19: 1.392
- C17:C13: 1.364

angle: value (degrees)
- C1-S2-O3: 107.6
- C1-S2-O4: 107.7
- C1-S2-C5: 103.3
- O3-S2-O4: 120.8
- O3-S2-C5: 108.1
- O4-S2-C5: 108.0
- S2-C5-C6: 118.4
- S2-C5-C24: 118.7
- C6-C5-C24: 123.0
- C5-C6-C7: 122.2
- C6-C7-C8: 120.1
- C6-C7-C19: 113.7
- C8-C7-C19: 126.2
- C7-C8-C9: 126.9

COC(=O)[C@H]1CC[C@H]2[C@H]3CCC[C@H]3O[C@@H]2C1:

bond: length (Å)
- C1-O2: 1.431
- O2-C3: 1.344
- C3=O4: 1.206
- C3-C5: 1.516
- C5-C6: 1.533
- C6-C7: 1.533
- C7-C8: 1.517
- C8-C9: 1.526
- C9-C10: 1.533
- C10-C11: 1.528
- C11-C12: 1.528
- C12-C13: 1.535
- C13-O14: 1.436
- O14-C15: 1.416
- C15-C16: 1.507
- C16-C5: 1.541
- C15-C8: 1.518
- C13-C9: 1.561

angle: value (degrees)
- C1-O2-C3: 114.5
- O2-C3-O4: 122.8
- O2-C3-C5: 111.5
- O4-C3-C5: 125.7
- C3-C5-C6: 110.8
- C3-C5-C16: 111.4
- C6-C5-C16: 112.2
- C5-C6-C7: 113.4
- C6-C7-C8: 108.7
- C7-C8-C9: 121.4
- C7-C8-C15: 110.9
- C9-C8-C15: 101.1
- C8-C9-C10: 117.0
- C8-C9-C13: 102.0

COC(=O)[C@H]1CC[C@H]2[C@H]3CCC[C@@H]3O[C@@H]2C1:

bond: length (Å)
- C1-O2: 1.431
- O2-C3: 1.344
- C3=O4: 1.206
- C3-C5: 1.517
- C5-C6: 1.538
- C6-C7: 1.538
- C7-C8: 1.518
- C8-C9: 1.537
- C9-C10: 1.519
- C10-C11: 1.570
- C11-C12: 1.566
- C12-C13: 1.506
- C13-O14: 1.420
- O14-C15: 1.430
- C15-C16: 1.503
- C16-C5: 1.548
- C15-C8: 1.541
- C13-C9: 1.518

angle: value (degrees)
- C1-O2-C3: 114.5
- O2-C3-O4: 122.9
- O2-C3-C5: 111.5
- O4-C3-C5: 125.6
- C3-C5-C6: 110.4
- C3-C5-C16: 110.8
- C6-C5-C16: 113.7
- C5-C6-C7: 114.7
- C6-C7-C8: 106.9
- C7-C8-C9: 126.1
- C7-C8-C15: 107.8
- C9-C8-C15: 101.2
- C8-C9-C10: 132.8
- C8-C9-C13: 102.2

C=CO[C@H](/C=C\c1cccs1)N(C)C:

bond: length (Å)
- C1=C2: 1.335
- C2-O3: 1.355
- O3-C4: 1.444
- C4-C5: 1.500
- C5=C6: 1.340
- C6-C7: 1.456
- C7:C8: 1.376
- C8:C9: 1.419
- C9:C10: 1.367
- C10:S11: 1.708
- C4-N12: 1.430
- N12-C13: 1.455
- N12-C14: 1.456
- S11:C7: 1.727

angle: value (degrees)
- C1-C2-O3: 128.3
- C2-O3-C4: 117.0
- O3-C4-C5: 108.7
- O3-C4-N12: 109.3
- C5-C4-N12: 113.5
- C4-C5-C6: 125.3
- C5-C6-C7: 126.3
- C6-C7-C8: 130.4
- C6-C7-S11: 119.1
- C8-C7-S11: 110.5
- C7-C8-C9: 112.9
- C8-C9-C10: 112.6
- C9-C10-S11: 111.6
- C10-S11-C7: 92.4

CCN(c1ncc2nnncc2n1)S(=O)(=O)c1nn[nH]n1:

bond: length (Å)
- C1-C2: 1.515
- C2-N3: 1.477
- N3-C4: 1.381
- C4:N5: 1.368
- N5:C6: 1.304
- C6:C7: 1.417
- C7:N8: 1.361
- N8:N9: 1.288
- N9:N10: 1.371
- N10:C11: 1.309
- C11:C12: 1.413
- C12:N13: 1.352
- N3-S14: 1.659
- S14=O15: 1.415
- S14=O16: 1.421
- S14-C17: 1.761
- C17:N18: 1.350
- N18:N19: 1.307
- N19:N20: 1.321
- N20:N21: 1.320
- N13:C4: 1.316
- N21:C17: 1.322
- C12:C7: 1.388

angle: value (degrees)
- C1-C2-N3: 112.3
- C2-N3-C4: 119.9
- C2-N3-S14: 119.0
- C4-N3-S14: 120.8
- N3-C4-N5: 115.0
- N3-C4-N13: 117.6
- N5-C4-N13: 127.4
- C4-N5-C6: 117.1
- N5-C6-C7: 121.1
- C6-C7-N8: 120.8
- C6-C7-C12: 116.7
- N8-C7-C12: 122.6
- C7-N8-N9: 119.7
- N8-N9-N10: 121.4